Calculated isomers (gas phase, 298.15 K, ±0.2 kcal/mol):

C8H13BrO2

isomer: relative enthalpy (kcal/mol)
CC(C)(C)/C(O)=C/C(=O)CBr: 0.0
CC(C)(C)/C(O)=C\C(=O)CBr: 14.3

C12H14FP

CP(C)/C=C/C=C/c1ccc(F)cc1: 0.0
CP(C)/C=C\C=C\c1ccc(F)cc1: 0.5
CP(C)/C=C/C=C\c1ccc(F)cc1: 2.5
CP(C)/C=C\C=C/c1ccc(F)cc1: 3.4

C11H10ClNO3

CC(=O)/C=N/OC(=O)Cc1ccc(Cl)cc1: 0.0
CC(=O)/C=N\OC(=O)Cc1ccc(Cl)cc1: 3.9

C11H16N2O2

C#C[C@H](O)C[N@]1[C@H]2C[C@H](N(O)C=C)C[C@H]21: 0.0
C#C[C@H](O)C[N@]1[C@H]2C[C@@H](N(O)C=C)C[C@H]21: 2.9
C#C[C@H](O)C[N@@]1[C@H]2C[C@H](N(O)C=C)C[C@H]21: 4.5

C6H15NO2SSi

C[S@](=O)C/C(=N\O)[Si](C)(C)C: 0.0
C[S@](=O)C/C(=N/O)[Si](C)(C)C: 0.9

C15H21ClO2Si

C[Si](C)(COC(=O)c1ccccc1)[C@H]1CCC[C@H]1Cl: 0.0
C[Si](C)(COC(=O)c1ccccc1)[C@H]1CCC[C@@H]1Cl: 0.8